Calculated positions (Å), relaxed positions (Å), forces (kcal/mol/Å, ±0.2) and work on the way back, half of force times distance (kcal/mol), distorted molecules. Atoms in the order of the SMILES, hydrogens last

OC/C=C\[C@H](O)OC(F)(F)F:

18
positions, relaxed positions, forces, work
O -1.258 1.005 -1.202 -1.258 1.005 -1.202 -0.4 4.0 0.0 0.0
C -0.159 1.895 -1.279 -0.159 1.895 -1.279 -1.5 -1.0 0.0 0.0
C 1.141 1.366 -0.759 1.141 1.366 -0.759 0.1 0.4 0.1 0.0
C 1.427 0.184 -0.208 1.427 0.184 -0.208 0.6 -1.6 1.2 0.0
C 0.502 -0.983 0.032 0.502 -0.983 0.032 -16.6 11.8 -17.3 0.0
O -0.173 -1.421 -1.109 -0.136 -1.481 -1.076 67.2 -97.2 64.0 5.2
O -0.473 -0.530 1.032 -0.473 -0.530 1.032 2.2 -1.8 0.5 0.0
C -0.894 -1.462 1.904 -0.894 -1.462 1.904 -0.7 0.3 -0.3 0.0
F 0.091 -1.872 2.711 0.091 -1.872 2.711 0.7 -0.2 0.0 0.0
F -1.843 -0.925 2.653 -1.843 -0.925 2.653 0.1 0.2 0.0 0.0
F -1.384 -2.549 1.315 -1.384 -2.549 1.315 0.1 -0.1 -0.1 0.0
H -1.443 0.833 -0.273 -1.443 0.833 -0.273 -0.1 0.2 -0.3 0.0
H -0.388 2.832 -0.763 -0.388 2.832 -0.763 0.3 0.1 0.1 0.0
H -0.044 2.139 -2.336 -0.044 2.139 -2.336 0.1 -0.1 0.3 0.0
H 1.958 2.074 -0.849 1.958 2.074 -0.849 0.0 -0.1 0.1 0.0
H 2.445 0.016 0.111 2.445 0.016 0.111 0.9 0.2 0.3 0.0
H 1.058 -1.806 0.475 1.058 -1.806 0.475 -3.5 -3.3 -6.4 0.0
H -0.600 -0.736 -1.489 -0.600 -0.736 -1.489 -49.5 88.2 -42.1 0.0

Sum of the work: 5.2 kcal/mol. Energy above the relaxed shape: 4.8 kcal/mol

CCc1ncccc1C#N:

18
positions, relaxed positions, forces, work
C -1.513 1.725 -0.539 -1.557 1.779 -0.696 -135.4 31.9 -113.2 12.7
C -0.713 1.456 0.566 -0.627 1.528 0.490 176.5 37.1 -32.5 10.2
C -0.069 0.052 0.473 -0.100 0.125 0.473 58.7 230.8 -71.3 7.5
N -0.725 -0.693 1.116 -0.790 -0.792 1.155 -83.9 -236.7 121.3 16.8
C -0.236 -2.030 1.135 -0.369 -2.058 1.126 -103.0 48.9 47.1 6.0
C 0.819 -2.437 0.403 0.751 -2.487 0.426 -68.0 -107.3 67.0 5.8
C 1.446 -1.555 -0.329 1.474 -1.548 -0.290 92.0 69.5 -59.5 0.4
C 1.093 -0.198 -0.231 1.041 -0.225 -0.269 -8.7 -98.5 -3.6 1.6
C 1.805 0.670 -0.985 1.753 0.776 -1.006 39.4 95.0 -26.9 4.3
N 2.356 1.611 -1.412 2.320 1.589 -1.606 -7.1 -24.9 -1.9 0.6
H -0.977 1.612 -1.492 -1.023 1.662 -1.640 -6.3 -0.1 3.4 -0.1
H -2.043 2.752 -0.599 -1.959 2.789 -0.660 32.1 -26.8 9.5 0.6
H -2.531 1.096 -0.640 -2.388 1.076 -0.681 55.5 12.8 9.5 3.6
H -1.148 1.707 1.409 -1.168 1.662 1.424 -51.2 -2.0 102.2 1.3
H 0.195 2.321 0.614 0.201 2.236 0.467 -42.8 -50.0 -12.1 2.9
H -0.964 -2.660 1.757 -0.960 -2.763 1.697 39.8 11.0 -24.5 0.2
H 0.823 -3.527 0.544 1.045 -3.526 0.444 33.3 8.9 -22.2 4.8
H 2.360 -1.788 -0.917 2.353 -1.821 -0.854 -20.9 0.0 7.7 0.3

Sum of the work: 79.5 kcal/mol. Energy above the relaxed shape: 76.6 kcal/mol

C=CO[C@H](S)/C=C\Br:

15
positions, relaxed positions, forces, work
C 1.728 1.589 0.674 1.882 1.446 0.601 366.2 -216.2 -17.0 44.3
C 1.920 0.138 0.581 1.958 0.117 0.523 -70.5 57.8 1.3 -2.0
O 0.890 -0.865 0.316 0.965 -0.771 0.258 26.5 127.5 8.3 6.7
C -0.311 -0.108 0.081 -0.332 -0.245 0.070 -52.6 -119.8 24.5 8.6
S -1.251 0.079 1.826 -1.183 0.130 1.642 7.0 -9.5 -54.0 5.0
C -1.024 -1.324 -0.502 -1.127 -1.302 -0.616 -153.7 88.5 -138.2 16.8
C -2.122 -1.114 -1.562 -2.077 -1.091 -1.520 116.6 -1.9 107.1 4.9
Br -2.385 0.660 -2.033 -2.597 0.619 -2.107 -14.7 10.1 -14.5 1.9
H 2.818 2.275 0.785 2.787 1.993 0.805 -81.3 -54.2 -4.7 8.9
H 0.964 2.024 0.755 0.973 2.011 0.462 -255.6 138.5 14.3 -4.1
H 2.640 -0.602 0.752 2.890 -0.409 0.668 60.4 14.8 5.3 8.8
H -0.356 0.762 -0.607 -0.286 0.659 -0.535 15.5 -10.5 21.4 1.9
H -0.436 1.036 2.104 -0.309 1.052 2.062 17.7 27.3 19.9 0.9
H -0.981 -2.312 -0.230 -0.907 -2.322 -0.328 20.4 -43.9 27.2 -0.4
H -2.699 -1.847 -2.082 -2.634 -1.887 -1.985 -1.8 -8.5 -0.9 0.1

Sum of the work: 102.1 kcal/mol. Energy above the relaxed shape: 110.0 kcal/mol

C=CC[C@H](C=C)OC/C=C/c1ccc(Cl)cc1:

34
positions, relaxed positions, forces, work
C -2.273 -2.803 -0.752 -2.284 -2.843 -0.856 -29.5 -65.2 -160.4 9.8
C -1.450 -2.439 0.128 -1.485 -2.436 0.129 63.8 42.3 84.3 -1.0
C -1.936 -1.940 1.448 -1.962 -1.945 1.459 -30.1 24.6 8.7 0.4
C -1.486 -0.509 1.779 -1.546 -0.498 1.724 -58.5 29.9 -33.4 2.8
C -1.735 -0.009 3.173 -1.799 -0.110 3.153 37.6 -83.5 18.4 2.8
C -2.698 0.774 3.568 -2.691 0.797 3.543 -51.2 57.7 -60.2 1.2
O -2.213 0.358 0.830 -2.261 0.324 0.822 -5.4 -34.5 19.9 0.6
C -1.519 1.538 0.474 -1.539 1.483 0.427 -50.2 -68.3 -122.0 5.2
C -0.470 1.174 -0.548 -0.457 1.139 -0.546 53.3 19.4 39.4 0.0
C 0.860 1.404 -0.293 0.836 1.405 -0.330 -44.8 -12.2 -21.6 0.9
C 1.972 1.046 -1.179 1.960 1.076 -1.212 -61.8 1.0 -11.2 0.6
C 3.163 1.502 -0.804 3.255 1.410 -0.807 111.5 -37.5 -29.8 6.9
C 4.323 1.097 -1.567 4.363 1.111 -1.591 -12.2 31.4 25.6 -0.3
C 4.182 0.469 -2.786 4.171 0.467 -2.803 28.6 18.4 23.7 -0.4
Cl 5.510 0.105 -3.779 5.537 0.083 -3.795 21.3 -3.5 -7.6 0.4
C 2.958 0.175 -3.243 2.895 0.124 -3.237 -86.5 -10.1 22.7 3.1
C 1.831 0.402 -2.414 1.801 0.428 -2.442 55.8 14.1 -0.5 -0.6
H -3.358 -2.833 -0.742 -3.359 -2.837 -0.740 5.6 5.5 10.2 0.0
H -1.796 -3.199 -1.774 -1.885 -3.192 -1.797 -30.3 18.4 49.8 0.8
H -0.346 -2.474 -0.028 -0.409 -2.444 -0.023 -23.3 1.1 2.3 0.8
H -1.562 -2.576 2.181 -1.545 -2.566 2.256 22.4 -25.6 36.2 1.4
H -3.052 -2.041 1.606 -3.048 -2.006 1.526 24.2 8.4 -15.5 0.8
H -0.487 -0.412 1.492 -0.471 -0.412 1.522 46.3 0.3 -1.3 0.4
H -1.186 -0.667 3.937 -1.205 -0.638 3.891 -12.3 31.6 -20.1 1.0
H -2.856 1.047 4.571 -2.839 1.021 4.589 -4.4 1.6 24.4 0.2
H -3.362 1.326 2.755 -3.295 1.324 2.818 33.9 -28.8 42.0 2.5
H -2.316 2.072 -0.070 -2.277 2.140 -0.033 11.5 14.9 18.5 1.1
H -1.112 1.903 1.289 -1.122 1.996 1.300 41.6 63.4 87.5 3.2
H -0.761 0.626 -1.412 -0.783 0.615 -1.437 -8.9 -5.5 -11.9 0.3
H 1.173 1.944 0.594 1.105 1.914 0.591 -5.9 -0.8 2.9 0.2
H 3.362 1.895 0.146 3.398 1.915 0.140 -0.5 19.7 24.2 0.1
H 5.305 1.385 -1.210 5.359 1.371 -1.269 -1.3 -2.7 -1.7 0.0
H 2.811 -0.306 -4.167 2.768 -0.375 -4.186 -1.4 -8.9 -23.0 0.6
H 0.867 0.193 -2.715 0.814 0.157 -2.789 -39.0 -16.8 -21.0 2.1

Sum of the work: 48.0 kcal/mol. Energy above the relaxed shape: 48.2 kcal/mol

CC#CCOC(=O)CCOC:

23
positions, relaxed positions, forces, work
C 4.092 -0.288 -3.564 3.995 -0.297 -3.623 -148.9 42.0 -87.8 9.6
C 2.825 -0.432 -2.790 2.855 -0.655 -2.787 75.0 -2.2 -43.1 1.3
C 1.948 -0.915 -2.160 1.913 -0.948 -2.094 -107.4 -36.1 102.5 5.9
C 0.663 -1.358 -1.096 0.786 -1.334 -1.260 107.8 0.7 -221.9 24.8
O 0.143 -0.229 -0.735 0.078 -0.140 -0.876 -51.7 78.8 2.8 5.0
C -1.006 -0.434 -0.153 -0.990 -0.370 -0.094 -48.5 -41.4 131.9 2.2
O -1.308 -1.580 0.372 -1.330 -1.470 0.261 14.3 105.5 -66.1 9.3
C -1.721 0.921 0.179 -1.713 0.908 0.240 -72.8 -100.1 48.9 1.9
C -2.346 0.945 1.686 -2.286 0.857 1.635 203.9 -315.2 -146.7 23.7
O -1.251 0.941 2.492 -1.204 0.881 2.539 36.3 -32.7 63.6 3.3
C -1.673 0.539 3.846 -1.635 0.686 3.866 205.9 422.6 -24.8 34.7
H 3.695 0.087 -4.674 3.664 0.110 -4.576 32.0 -17.9 60.9 2.3
H 4.561 -1.161 -3.714 4.610 -1.173 -3.821 40.4 -69.1 -4.1 1.6
H 4.605 0.451 -3.141 4.615 0.449 -3.129 60.6 64.5 31.7 0.4
H 0.185 -1.954 -1.866 0.106 -1.995 -1.795 -26.9 -2.3 15.4 1.7
H 1.069 -1.886 -0.403 1.116 -1.853 -0.361 54.2 -77.7 103.3 2.2
H -2.480 0.979 -0.558 -2.519 1.024 -0.487 -25.5 6.9 -13.6 0.2
H -1.189 1.752 0.144 -1.037 1.753 0.131 74.0 75.0 -15.9 5.8
H -2.878 1.596 1.882 -2.943 1.717 1.809 -217.2 265.7 63.4 20.8
H -2.832 -0.057 1.765 -2.868 -0.060 1.766 -6.0 16.7 0.0 0.1
H -2.430 1.425 4.064 -2.338 1.468 4.170 28.4 -38.4 7.9 0.9
H -0.742 0.758 4.609 -0.757 0.730 4.503 -54.2 -21.5 -49.3 3.3
H -2.118 -0.177 3.994 -2.119 -0.288 3.981 -173.7 -323.9 41.0 17.8

Sum of the work: 178.7 kcal/mol. Energy above the relaxed shape: 166.8 kcal/mol